# Computed heats of reaction (gas phase, 298.15 K, ±3 kJ/mol)

reaction: heat of reaction (kJ/mol) | ΔG (kJ/mol)
- OC(c1ccc(C(F)F)[nH]1)C1CCCCSC1 + methane (C) = Cc1ccc(C(F)F)[nH]1 + OCC1CCCCSC1: 29.8 | 13.3
- OC(c1ccc(C(F)F)[nH]1)C1CCCCSC1 + chlorine (ClCl) = OC(c1cc(Cl)c(C(F)F)[nH]1)C1CCCCSC1 + hydrogen chloride (Cl): -102.4 | -101.5
- CC1CCC(Cl)C1 + chlorine (ClCl) = ClCC1CCC(Cl)C1 + hydrogen chloride (Cl): -124.1 | -120.3
- CC1CCC(Cl)C1 + water (O) = CC1CCC(O)C1 + hydrogen chloride (Cl): 23.6 | 25.1
- CC(C)(C)CC(N)(O)c1ccc(C#N)cc1 + methane (C) = neopentane (CC(C)(C)C) + CC(N)(O)c1ccc(C#N)cc1: -7.0 | -14.1
- CC(C)(C)CC(N)(O)c1ccc(C#N)cc1 + chlorine (ClCl) = CC(C)(C)C(Cl)C(N)(O)c1ccc(C#N)cc1 + hydrogen chloride (Cl): -124.0 | -118.5
- CSCOC(=O)c1cccc(OC(C)=O)c1 + chlorine (ClCl) = CSCOC(=O)c1ccc(Cl)c(OC(C)=O)c1 + hydrogen chloride (Cl): -117.6 | -114.5
- CSCOC(=O)c1cccc(OC(C)=O)c1 + nitric acid (O[N+](=O)[O-]) = CSCOC(=O)c1cc(OC(C)=O)ccc1[N+](=O)[O-] + water (O): -100.8 | -93.1
- O=C1CCCCC1C(F)(F)F + chlorine (ClCl) = O=C1C(Cl)CCCC1C(F)(F)F + hydrogen chloride (Cl): -118.8 | -116.0
- O=C1CCCCC1C(F)(F)F + methanol (CO) = COC1(O)CCCCC1C(F)(F)F: -48.5 | 9.1
- C#CC=CB(O)O + methane (C) = acetylene (C#C) + CC=CB(O)O: 40.2 | 37.4
- C#CC=CB(O)O + hydrogen chloride (Cl) = C#CC(Cl)CB(O)O: -33.0 | 11.0
- C=Cc1cccc(S(=O)(=O)NCS(C)(=O)=O)c1 + water (O) = CS(=O)(=O)CNS(=O)(=O)c1cccc(CCO)c1: -34.8 | 17.1
- C=Cc1cccc(S(=O)(=O)NCS(C)(=O)=O)c1 + hydrogen bromide (Br) = CC(Br)c1cccc(S(=O)(=O)NCS(C)(=O)=O)c1: -67.9 | -21.7
- NCc1cc(CF)n[nH]1 + chlorine (ClCl) = NCc1cc(C(F)Cl)n[nH]1 + hydrogen chloride (Cl): -127.2 | -123.9
- NCc1cc(CF)n[nH]1 + methane (C) = fluoromethane (CF) + Cc1cc(CN)[nH]n1: 16.2 | 10.5